Calculated conformers of O=C(Nc1ccnnc1)[C@H]1CC[C@@H]2CCCCCC[C@H]2S1 (isolated molecules, atoms numbered as in the SMILES, hydrogens last, ±0.004 eV)

| conformer | shape | energy above the lowest (eV) |
| --- | --- | --- |
| 1 | O1-C2-N3-C4 -2°; C2-N3-C4-C5 3°; O1-C2-C10-C11 12°; C2 on C10 equatorial; C14 on C13 equatorial; C19 on C20 equatorial | 0.000 |
| 2 | O1-C2-N3-C4 0°; C2-N3-C4-C5 1°; O1-C2-C10-C11 92°; C2 on C10 equatorial; C14 on C13 equatorial; C19 on C20 equatorial | 0.001 |
| 3 | O1-C2-N3-C4 -1°; C2-N3-C4-C5 1°; O1-C2-C10-C11 91°; C2 on C10 equatorial; C14 on C13 equatorial; C19 on C20 equatorial | 0.047 |
| 4 | O1-C2-N3-C4 -1°; C2-N3-C4-C5 -174°; O1-C2-C10-C11 14°; C2 on C10 equatorial; C14 on C13 equatorial; C19 on C20 equatorial | 0.048 |
| 5 | O1-C2-N3-C4 -2°; C2-N3-C4-C5 -172°; O1-C2-C10-C11 14°; C2 on C10 equatorial; C14 on C13 equatorial; C19 on C20 equatorial | 0.060 |